**Conformers, computed (isolated molecules, atoms numbered as in the SMILES, hydrogens last, machine-learned potential, ±0.4 kJ/mol)**

CCOc1cc(C)nc(CO)c1

conformer,shape,ΔE (kJ/mol)
1,C1-C2-O3-C4 179°; C2-O3-C4-C5 -179°; N8-C9-C10-O11 -1°; C9-C10-O11-H24 1°; hydrogen bond O11-H···N8 1.96 Å,0.0
2,C1-C2-O3-C4 180°; C2-O3-C4-C5 0°; N8-C9-C10-O11 7°; C9-C10-O11-H24 -7°; hydrogen bond O11-H···N8 1.96 Å,1.7
3,C1-C2-O3-C4 79°; C2-O3-C4-C5 -176°; N8-C9-C10-O11 -1°; C9-C10-O11-H24 2°; hydrogen bond O11-H···N8 1.96 Å,4.5
4,C1-C2-O3-C4 79°; C2-O3-C4-C5 2°; N8-C9-C10-O11 -1°; C9-C10-O11-H24 0°; hydrogen bond O11-H···N8 1.96 Å,6.1

CC(=O)O[C@@H](C)Cc1ccc(Cl)cc1

conformer,shape,ΔE (kJ/mol)
1,C1-C2-O4-C5 179°; C2-O4-C5-C6 157°; O4-C5-C7-C8 171°; C5-C7-C8-C9 104°,0.0
2,C1-C2-O4-C5 178°; C2-O4-C5-C6 85°; O4-C5-C7-C8 63°; C5-C7-C8-C9 86°,1.5
3,C1-C2-O4-C5 179°; C2-O4-C5-C6 86°; O4-C5-C7-C8 62°; C5-C7-C8-C9 -96°,1.7
4,C1-C2-O4-C5 -180°; C2-O4-C5-C6 83°; O4-C5-C7-C8 174°; C5-C7-C8-C9 106°,3.1
5,C1-C2-O4-C5 179°; C2-O4-C5-C6 159°; O4-C5-C7-C8 -55°; C5-C7-C8-C9 -89°,3.1

Cc1ccc([C@@H](N)Cc2ccc(C#N)cc2)cc1

conformer,shape,ΔE (kJ/mol)
1,C4-C5-C6-N7 142°; C5-C6-N7-H25 -176°; C5-C6-C8-C9 61°; C6-C8-C9-C10 85°,0.0
2,C4-C5-C6-N7 141°; C5-C6-N7-H25 -176°; C5-C6-C8-C9 62°; C6-C8-C9-C10 88°,0.1
3,C4-C5-C6-N7 141°; C5-C6-N7-H25 -59°; C5-C6-C8-C9 176°; C6-C8-C9-C10 97°,0.9
4,C4-C5-C6-N7 160°; C5-C6-N7-H25 63°; C5-C6-C8-C9 -67°; C6-C8-C9-C10 -92°,1.9
5,C4-C5-C6-N7 158°; C5-C6-N7-H25 63°; C5-C6-C8-C9 -65°; C6-C8-C9-C10 87°,2.0

NC[C@@H]1C[C@@H](N)OC1=O

conformer,shape,ΔE (kJ/mol)
1,H10-N1-C2-C3 77°; N1-C2-C3-C4 56°; C4-C5-N6-H18 58°,0.0
2,H10-N1-C2-C3 178°; N1-C2-C3-C4 -171°; C4-C5-N6-H18 173°,2.6
3,H10-N1-C2-C3 -173°; N1-C2-C3-C4 -175°; C4-C5-N6-H18 58°,4.9
4,H10-N1-C2-C3 -52°; N1-C2-C3-C4 -177°; C4-C5-N6-H18 52°,5.2
5,H10-N1-C2-C3 -61°; N1-C2-C3-C4 62°; C4-C5-N6-H18 174°,5.8

NC[C@@H]1C[C@H](N)OC1=O

conformer,shape,ΔE (kJ/mol)
1,H10-N1-C2-C3 -165°; N1-C2-C3-C4 62°; C4-C5-N6-H18 -57°,0.0
2,H10-N1-C2-C3 -64°; N1-C2-C3-C4 -172°; C4-C5-N6-H18 -58°,3.5
3,H10-N1-C2-C3 65°; N1-C2-C3-C4 -177°; C4-C5-N6-H18 180°,5.8
4,H10-N1-C2-C3 60°; N1-C2-C3-C4 62°; C4-C5-N6-H18 -58°,6.5
5,H10-N1-C2-C3 72°; N1-C2-C3-C4 -66°; C4-C5-N6-H18 -59°,8.3